Computed reaction enthalpies from bond strengths (isolated molecules, 298.15 K, bond dissociation enthalpies in kcal/mol, ±0.5 kcal/mol)

C[Si](C)(C)C=O + CCl → C[Si](C)(C)C + O=CCl: ΔH -17.8 kcal/mol
  broken: Si-C in C[Si](C)(C)C=O 74.5, C-Cl in CCl 83.6
  formed: Si-C in C[Si](C)(C)C 93.0, C-Cl in O=CCl 82.9